# Conformers, computed (isolated molecules, atoms numbered as in the SMILES, hydrogens last, ±0.4 kJ/mol)

## S[C@H]1C[C@@H]2CCCC[C@H]2[C@H]1/C=C\c1ccccn1

conformer	shape	relative energy (kJ/mol)
1	H19-S1-C2-C3 -171°; C9-C10-C11-C12 -139°; C11-C12-C13-C14 154°; C3 on C4 equatorial; C10 on C9 equatorial	0.00
2	H19-S1-C2-C3 -71°; C9-C10-C11-C12 -129°; C11-C12-C13-C14 -42°; C3 on C4 equatorial; C10 on C9 equatorial	3.08
3	H19-S1-C2-C3 -61°; C9-C10-C11-C12 -109°; C11-C12-C13-C14 -158°; C3 on C4 equatorial; C10 on C9 equatorial	3.43

## NNc1cc(C(F)(F)F)ccc1CCCc1ccccc1

conformer	shape	relative energy (kJ/mol)
1	H22-N1-N2-C3 -96°; N1-N2-C3-C4 -14°; C4-C5-C6-F7 149°; C11-C12-C13-C14 63°; C12-C13-C14-C15 50°	0.00
2	H22-N1-N2-C3 -147°; N1-N2-C3-C4 19°; C4-C5-C6-F7 160°; C11-C12-C13-C14 -97°; C12-C13-C14-C15 -155°	0.05
3	H22-N1-N2-C3 82°; N1-N2-C3-C4 -21°; C4-C5-C6-F7 -56°; C11-C12-C13-C14 103°; C12-C13-C14-C15 -63°	3.41
4	H22-N1-N2-C3 83°; N1-N2-C3-C4 -22°; C4-C5-C6-F7 -76°; C11-C12-C13-C14 -101°; C12-C13-C14-C15 -178°	3.92
5	H22-N1-N2-C3 149°; N1-N2-C3-C4 -20°; C4-C5-C6-F7 -44°; C11-C12-C13-C14 -109°; C12-C13-C14-C15 59°	6.10